**Bond dissociation enthalpy by substituent (calculated, isolated molecules, 298.15 K, machine-learned potential, ±2 kJ/mol)**

substituent	molecule	product	bond dissociation enthalpy (kJ/mol)
4-pyridyl	C=CNC(C=C)c1ccncc1	[CH]=CC(NC=C)c1ccncc1 + [H]	466.2
acetyl	C=CNC(C=C)C(C)=O	[CH]=CC(NC=C)C(C)=O + [H]	467.1
4-methoxyphenyl	C=CNC(C=C)c1ccc(OC)cc1	[CH]=CC(NC=C)c1ccc(OC)cc1 + [H]	467.2
4-nitrophenyl	C=CNC(C=C)c1ccc([N+](=O)[O-])cc1	[CH]=CC(NC=C)c1ccc([N+](=O)[O-])cc1 + [H]	468.1
4-(trifluoromethyl)phenyl	C=CNC(C=C)c1ccc(C(F)(F)F)cc1	[CH]=CC(NC=C)c1ccc(C(F)(F)F)cc1 + [H]	468.7